## Calculated geometry (gas phase, Å, at the energy minimum)

31
C14H13NO3
C 0.09 -1.58 -3.40
C 2.07 1.78 1.86
C -0.17 0.97 3.27
N 2.04 3.91 3.02
C -2.17 -1.21 -0.91
O -1.28 -1.23 1.21
C 1.48 2.66 2.77
H -0.12 2.91 4.19
H -1.10 -1.70 -6.46
H 1.39 4.60 3.37
O 0.18 -1.42 -0.49
C -0.95 -1.30 -0.09
C 1.54 0.51 1.66
O -1.83 -1.49 -4.55
H -0.62 -1.66 3.05
H -3.08 -1.08 -0.35
C 0.38 -1.70 -4.78
H 0.57 -1.97 1.77
C -2.26 -1.28 -2.26
H 1.34 -1.82 -5.24
C -0.17 -1.27 2.14
H 2.95 2.09 1.32
H 0.77 -1.58 -2.57
C -1.27 -1.44 -3.29
H 2.58 4.28 2.25
C 0.35 2.24 3.47
C 0.41 0.09 2.36
C -0.82 -1.64 -5.43
H -1.05 0.66 3.82
H 2.00 -0.15 0.94
H -3.26 -1.19 -2.66
SMILES: Nc1ccc(COC(=O)/C=C\c2ccco2)cc1